**Calculated geometry and vibrations (gas phase, Å, at the energy minimum)**

CN(C)C=C=CCF, C6H10FN

18
CN(C)C=C=CCF
C -1.493 2.219 0.117
C -0.891 0.069 -0.717
F 2.982 -2.292 0.128
H 0.420 -2.942 -0.492
H 2.556 -2.434 -1.821
N -1.324 0.803 0.388
H 2.538 -0.787 -1.138
H -2.083 2.349 -0.787
H 0.460 0.832 1.532
H -1.058 1.090 2.425
C -0.595 0.538 1.610
H -0.534 2.736 -0.014
H -0.635 -0.525 1.836
C 2.259 -1.824 -0.967
C 0.795 -1.944 -0.694
H -1.357 0.344 -1.656
H -2.026 2.681 0.946
C -0.014 -0.913 -0.697

Frequencies (harmonic, cm-1): 45, 70, 116, 159, 195, 236, 251, 343, 377, 394, 439, 514, 640, 790, 866, 896, 961, 1035, 1064, 1080, 1115, 1126, 1159, 1182, 1244, 1263, 1333, 1356, 1405, 1446, 1463, 1489, 1490, 1501, 1511, 1514, 1531, 2014, 2974, 2978, 3059, 3086, 3093, 3122, 3131, 3137, 3141, 3163
Zero-point energy: 95.1 kcal/mol
Entropy at 298.15 K (vibrations below 60 cm^-1 counted as 60): 400.2 J/(mol K)
Rotational constants (GHz): 4.713, 0.836, 0.776

CN(C)C=C=CCl, C5H8ClN

15
CN(C)C=C=CCl
H 0.296 1.977 0.136
C 1.892 0.127 0.957
H -3.463 0.597 -0.147
H 1.178 -2.056 -0.292
H 2.722 -0.536 0.719
Cl -3.017 0.780 -2.477
H 2.258 1.152 0.953
C -0.089 0.987 -0.078
C -2.596 0.730 -0.775
H -0.254 -1.665 0.689
H 1.531 -0.112 1.964
C 0.344 -1.367 -0.182
H -0.287 -1.428 -1.066
C -1.372 0.837 -0.353
N 0.857 -0.022 -0.047

Frequencies (harmonic, cm-1): 67, 68, 165, 187, 222, 243, 367, 378, 437, 461, 616, 738, 778, 863, 899, 1055, 1084, 1127, 1160, 1180, 1251, 1278, 1370, 1448, 1452, 1485, 1490, 1500, 1513, 1536, 1996, 2983, 2986, 3089, 3094, 3134, 3141, 3160, 3206
Zero-point energy: 76.1 kcal/mol
Entropy at 298.15 K (vibrations below 60 cm^-1 counted as 60): 381.7 J/(mol K)
Rotational constants (GHz): 6.374, 0.860, 0.813

CN(C)C=C=CN, C5H10N2

17
CN(C)C=C=CN
H -1.662 0.510 -0.168
C -0.333 -2.330 1.007
N -0.480 -1.173 0.145
H -1.225 0.250 1.525
N 0.735 2.697 -1.720
C 0.949 0.717 -0.345
H 1.371 3.441 -1.959
H -2.430 -0.802 0.745
H 0.423 -2.997 0.596
H -1.278 -2.867 1.055
H 1.519 -1.289 -0.434
C 0.729 -0.576 -0.223
C -1.503 -0.254 0.590
H 0.588 2.086 -2.508
H -0.036 -2.055 2.028
H 1.518 2.641 0.222
C 1.116 2.001 -0.556

Frequencies (harmonic, cm-1): 73, 81, 171, 199, 231, 255, 318, 363, 389, 461, 540, 614, 715, 832, 858, 914, 973, 1080, 1093, 1126, 1176, 1189, 1223, 1253, 1355, 1381, 1445, 1467, 1487, 1494, 1502, 1515, 1536, 1650, 2009, 2971, 2975, 3082, 3087, 3128, 3136, 3139, 3150, 3541, 3646
Zero-point energy: 92.7 kcal/mol
Entropy at 298.15 K (vibrations below 60 cm^-1 counted as 60): 377.2 J/(mol K)
Rotational constants (GHz): 7.096, 1.251, 1.140

CN(C)C=C=C[SiH3], C5H11NSi

18
CN(C)C=C=C[SiH3]
N -1.373 0.435 0.855
C -0.989 -0.892 1.287
Si 2.424 -0.767 -1.962
H 3.004 -0.337 -3.251
H -1.855 1.150 2.749
C -1.232 1.430 1.902
H -1.567 2.397 1.532
H -1.551 -1.150 2.182
H 2.911 0.110 -0.882
C 0.569 -0.681 -2.019
H -0.194 1.530 2.247
H -1.220 -1.611 0.505
C -0.107 0.067 -1.179
H 0.085 -0.960 1.510
H 0.021 -1.261 -2.760
C -0.799 0.833 -0.362
H -0.995 1.860 -0.643
H 2.868 -2.153 -1.712

Frequencies (harmonic, cm-1): 63, 76, 83, 152, 193, 245, 258, 341, 356, 400, 430, 564, 635, 672, 768, 776, 864, 891, 943, 958, 973, 1045, 1078, 1123, 1134, 1182, 1230, 1264, 1349, 1432, 1445, 1478, 1489, 1500, 1509, 1526, 1993, 2242, 2245, 2268, 2967, 2974, 3085, 3089, 3093, 3130, 3137, 3164
Zero-point energy: 91.2 kcal/mol
Entropy at 298.15 K (vibrations below 60 cm^-1 counted as 60): 403.4 J/(mol K)
Rotational constants (GHz): 4.995, 0.879, 0.861

CN(C)C=C=C[Si](C)(C)C, C8H17NSi

27
CN(C)C=C=C[Si](C)(C)C
H -0.687 1.384 -4.231
H 1.907 0.630 0.503
H 1.027 -1.202 -1.469
H -2.118 -0.799 0.834
H 1.367 -1.438 3.431
H -1.318 -0.274 -4.215
H -0.149 -2.205 2.961
C -0.422 0.343 -4.058
N 0.120 0.196 -2.718
H -1.204 1.932 3.109
H 2.159 1.307 2.114
H 0.333 0.052 -4.786
H 1.197 -1.508 -3.205
C 0.516 -1.165 -2.429
H 1.045 2.085 0.985
Si 0.019 0.079 2.007
C -1.025 0.235 -0.579
H -1.060 1.771 -1.976
C 0.664 -1.570 2.606
H -0.165 1.092 4.263
C 1.412 1.121 1.341
C -0.841 0.951 3.418
C -0.697 0.779 -1.733
H 1.180 -2.103 1.807
C -1.215 -0.222 0.636
H -0.346 -1.846 -2.384
H -1.698 0.375 3.770

Frequencies (harmonic, cm-1): 18, 50, 53, 121, 138, 140, 158, 167, 178, 196, 217, 241, 244, 254, 278, 376, 390, 430, 434, 600, 625, 675, 696, 700, 712, 728, 780, 785, 859, 862, 866, 880, 892, 1040, 1076, 1122, 1136, 1180, 1229, 1257, 1286, 1288, 1295, 1345, 1424, 1443, 1456, 1457, 1460, 1467, 1470, 1476, 1476, 1488, 1498, 1507, 1523, 1984, 2965, 2970, 3026, 3026, 3029, 3082, 3085, 3085, 3107, 3109, 3111, 3112, 3114, 3116, 3127, 3133, 3162
Zero-point energy: 145.1 kcal/mol
Entropy at 298.15 K (vibrations below 60 cm^-1 counted as 60): 503.3 J/(mol K)
Rotational constants (GHz): 2.272, 0.497, 0.476

COC(=O)C=C=CC#N, C6H5NO2

14
COC(=O)C=C=CC#N
H 1.378 -0.392 -2.714
C -0.359 0.159 2.476
N 1.582 1.329 3.725
C 0.895 -1.166 -2.125
H 0.122 -1.642 -2.721
C -0.608 0.326 -1.162
O -0.974 0.680 -2.253
C 0.717 0.817 3.151
C -0.757 0.529 1.283
O 0.326 -0.601 -0.936
H -0.837 -0.668 2.984
H 1.619 -1.894 -1.778
H -1.938 1.634 -0.027
C -1.165 0.889 0.096

Frequencies (harmonic, cm-1): 48, 61, 129, 138, 158, 215, 286, 360, 382, 439, 475, 637, 686, 717, 808, 869, 890, 956, 1070, 1114, 1186, 1221, 1272, 1312, 1414, 1481, 1498, 1508, 1787, 2019, 2285, 3070, 3154, 3182, 3187, 3198
Zero-point energy: 61.8 kcal/mol
Entropy at 298.15 K (vibrations below 60 cm^-1 counted as 60): 402.9 J/(mol K)
Rotational constants (GHz): 3.593, 0.770, 0.685